Geometry and vibrations (calculated, isolated molecules, Å, at the energy minimum)

NC(=O)OB(O)c1ccncc1F, C6H6BFN2O3:

Frequencies (harmonic, cm-1): 21, 64, 89, 95, 148, 182, 239, 249, 261, 330, 421, 434, 512, 532, 551, 585, 596, 660, 675, 769, 771, 791, 841, 850, 862, 927, 938, 998, 1076, 1092, 1122, 1151, 1208, 1226, 1274, 1297, 1357, 1405, 1427, 1450, 1522, 1592, 1623, 1654, 1788, 3185, 3188, 3208, 3620, 3633, 3775
Zero-point energy: 348 kJ/mol
Entropy at 298.15 K (vibrations below 60 cm^-1 counted as 60): 449.6 J/(mol K)
Rotational constants (GHz): 1.825, 0.471, 0.374

19
C6H6BFN2O3
N -0.3807 -3.2506 -1.9852
C 0.5596 -2.5263 -1.3563
O 1.7347 -2.8267 -1.2895
O 0.0157 -1.4124 -0.8130
B 0.7745 -0.4829 -0.1007
O 2.0928 -0.6144 0.1049
C 0.0440 0.7761 0.4747
C 0.7921 1.7453 1.1552
C 0.1769 2.8789 1.6638
N -1.1332 3.1195 1.5463
C -1.8646 2.2103 0.9067
C -1.3108 1.0552 0.3734
F -2.1413 0.2067 -0.2520
H -0.1135 -4.1162 -2.4104
H -1.3363 -2.9528 -1.9732
H 2.4078 -1.4332 -0.3148
H 1.8559 1.6007 1.2775
H 0.7525 3.6300 2.1870
H -2.9261 2.3928 0.8056

Clc1ccc(C2CC2)nc1, C8H8ClN:

Frequencies (harmonic, cm-1): 54, 101, 160, 234, 276, 364, 381, 426, 461, 535, 626, 646, 760, 778, 811, 837, 844, 921, 935, 949, 982, 1030, 1052, 1062, 1076, 1135, 1140, 1154, 1208, 1213, 1236, 1274, 1316, 1402, 1411, 1478, 1506, 1526, 1604, 1632, 3146, 3149, 3186, 3189, 3201, 3212, 3233, 3246
Zero-point energy: 371 kJ/mol
Entropy at 298.15 K (vibrations below 60 cm^-1 counted as 60): 385.7 J/(mol K)
Rotational constants (GHz): 4.227, 0.549, 0.506

18
C8H8ClN
Cl 2.5408 2.5397 -2.6734
C 1.5268 1.6545 -1.5908
C 1.4767 0.2686 -1.6381
C 0.6420 -0.3818 -0.7460
C -0.1147 0.3666 0.1617
C -1.0289 -0.2598 1.1413
C -0.6856 -1.5870 1.7722
C -1.8023 -1.5046 0.7816
N -0.0553 1.7030 0.1967
C 0.7490 2.3294 -0.6628
H 2.0747 -0.2768 -2.3533
H 0.5803 -1.4612 -0.7571
H -1.5294 0.4640 1.7657
H 0.2364 -2.0549 1.4601
H -0.9330 -1.7160 2.8142
H -2.8157 -1.5775 1.1440
H -1.6386 -1.9161 -0.2035
H 0.7768 3.4099 -0.6126

CC(C)[C@]1(Cl)[C@@H](Oc2ncc[nH]2)CC[C@@H]1F, C11H16ClFN2O:

Frequencies (harmonic, cm-1): 33, 43, 52, 81, 88, 134, 161, 181, 213, 216, 232, 234, 276, 302, 331, 366, 386, 416, 470, 473, 527, 532, 575, 634, 687, 695, 740, 760, 779, 794, 860, 871, 893, 925, 938, 944, 978, 992, 998, 1023, 1057, 1074, 1085, 1112, 1120, 1133, 1137, 1156, 1190, 1203, 1214, 1231, 1269, 1280, 1300, 1326, 1341, 1354, 1365, 1370, 1382, 1390, 1402, 1409, 1426, 1480, 1496, 1499, 1509, 1514, 1520, 1524, 1556, 1614, 3043, 3046, 3048, 3068, 3080, 3087, 3116, 3120, 3122, 3127, 3132, 3140, 3148, 3268, 3294, 3686
Zero-point energy: 696 kJ/mol
Entropy at 298.15 K (vibrations below 60 cm^-1 counted as 60): 527.7 J/(mol K)
Rotational constants (GHz): 0.811, 0.320, 0.290

32
C11H16ClFN2O
C -0.2729 -3.2969 1.1455
C -0.5253 -1.9960 0.3908
C -1.9329 -1.4808 0.6728
C 0.5658 -0.9549 0.6517
Cl 0.6075 -0.4828 2.3917
C 0.4966 0.3141 -0.2042
O -0.5434 1.1761 0.2500
C -0.9123 2.1077 -0.6359
N -0.4720 2.2860 -1.8491
C -1.1970 3.3742 -2.3174
C -2.0590 3.8271 -1.3683
N -1.8672 2.9959 -0.2757
C 1.8825 0.9580 -0.1251
C 2.8460 -0.1894 0.2339
C 1.9868 -1.4415 0.3402
F 1.9507 -2.0698 -0.9078
H -1.0484 -4.0189 0.8934
H -0.3022 -3.1339 2.2225
H 0.6877 -3.7392 0.8865
H -0.4458 -2.2069 -0.6786
H -2.0309 -1.1692 1.7123
H -2.6499 -2.2804 0.4891
H -2.1941 -0.6370 0.0396
H 0.2744 0.0094 -1.2287
H -1.0449 3.7555 -3.3106
H -2.7682 4.6328 -1.3569
H -2.3247 3.0308 0.6156
H 1.8657 1.7132 0.6590
H 2.1286 1.4485 -1.0619
H 3.6137 -0.3555 -0.5180
H 3.3403 -0.0031 1.1842
H 2.3447 -2.1733 1.0593

Cc1cccnc1N(C)C, C8H12N2:

Frequencies (harmonic, cm-1): 90, 119, 166, 207, 225, 251, 283, 324, 344, 384, 458, 509, 532, 580, 596, 720, 790, 802, 848, 954, 981, 987, 1009, 1065, 1079, 1087, 1122, 1126, 1180, 1188, 1226, 1239, 1288, 1311, 1369, 1414, 1445, 1450, 1483, 1488, 1490, 1497, 1502, 1508, 1514, 1533, 1619, 1640, 2980, 3007, 3036, 3089, 3090, 3101, 3129, 3151, 3166, 3171, 3174, 3212
Zero-point energy: 498 kJ/mol
Entropy at 298.15 K (vibrations below 60 cm^-1 counted as 60): 397.2 J/(mol K)
Rotational constants (GHz): 2.110, 1.235, 0.845

22
C8H12N2
C -1.0608 -0.6044 1.8702
C -0.1638 0.3522 1.1397
C 0.4263 1.4111 1.8102
C 1.1785 2.3572 1.1196
C 1.2881 2.2136 -0.2503
N 0.7488 1.1945 -0.9279
C 0.0586 0.2752 -0.2547
N -0.5171 -0.7707 -0.9971
C 0.0029 -2.0950 -0.6831
C -0.5430 -0.5608 -2.4354
H -0.5149 -1.4644 2.2604
H -1.8403 -0.9766 1.2077
H -1.5266 -0.1042 2.7176
H 0.2689 1.5123 2.8765
H 1.6399 3.1912 1.6265
H 1.8312 2.9385 -0.8428
H 1.0052 -2.2387 -1.1063
H -0.6608 -2.8497 -1.1022
H 0.0609 -2.2473 0.3890
H -1.1594 -1.3443 -2.8744
H -0.9777 0.4079 -2.6606
H 0.4552 -0.5976 -2.8827